Distorted molecules: calculated positions (Å) and forces (kcal/mol/Å, ±0.2); atoms in the order of the SMILES, hydrogens last

C[Si](C)(C)[C@H]1N[C@@H]1C#N:

Energy above the relaxed shape: 169.1 kcal/mol

{"atoms": ["C", "Si", "C", "C", "C", "N", "C", "C", "N", "H", "H", "H", "H", "H", "H", "H", "H", "H", "H", "H", "H"],
 "positions": [[0.24, 0.491, 1.887], [-0.02, 0.948, 0.121], [-1.773, 1.269, -0.169], [1.079, 1.903, -0.549], [0.318, -0.693, -0.692], [1.511, -1.693, -0.167], [-0.033, -2.237, -0.194], [-0.412, -3.401, -1.016], [-0.657, -4.324, -1.473], [-0.744, -0.07, 2.305], [0.961, -0.108, 2.225], [-0.105, 1.212, 2.452], [-2.018, 1.583, -1.318], [-2.478, 0.734, 0.11], [-1.892, 2.125, 0.284], [2.085, 1.64, -0.281], [0.816, 2.212, -1.535], [0.949, 3.001, 0.18], [-0.028, -0.735, -1.923], [1.841, -1.968, -1.324], [-0.289, -2.062, 0.894]],
 "forces": [[-115.1, -51.5, -50.0], [-108.5, -181.8, 80.1], [123.1, 67.4, -176.5], [95.6, 202.3, 5.1], [-25.9, -106.4, -67.5], [-54.0, -8.5, -145.6], [55.7, 90.3, 30.8], [94.5, 346.1, 192.9], [-85.4, -313.5, -165.2], [36.6, 0.4, -40.2], [76.3, -37.9, 28.7], [-0.3, 107.3, 78.5], [18.1, -21.1, 56.9], [-138.7, -130.4, 60.5], [-22.7, 116.1, 58.9], [12.3, -4.0, -15.0], [14.1, 4.5, -19.4], [7.6, -63.1, -49.8], [40.2, 4.8, 70.5], [-15.6, 12.9, 100.4], [-7.9, -34.0, -34.3]]}

Bond to hydrogen, length, relaxed length, force on H away from its neighbour:
C1–H10 1.207 1.091 -43.9
C1–H11 0.996 1.090 87.7
C1–H12 0.979 1.091 124.5
C3–H13 1.216 1.091 -62.9
C3–H14 0.928 1.091 198.7
C3–H15 0.976 1.091 132.0
C4–H16 1.074 1.090 8.8
C4–H17 1.066 1.091 15.8
C4–H18 1.324 1.091 -80.5
C5–H19 1.279 1.086 -78.9
N6–H20 1.234 1.015 -101.2
C7–H21 1.131 1.081 -36.5

C[Si](C)(C)[C@H]1C(=O)N[C@H]1O:

Energy above the relaxed shape: 3.7 kcal/mol

{"atoms": ["C", "Si", "C", "C", "C", "C", "O", "N", "C", "O", "H", "H", "H", "H", "H", "H", "H", "H", "H", "H", "H", "H", "H"],
 "positions": [[0.323, 0.663, 2.233], [-0.572, 0.083, 0.703], [-1.941, -1.103, 1.144], [-1.248, 1.519, -0.271], [0.618, -0.92, -0.378], [0.112, -1.166, -1.802], [-0.79, -1.779, -2.307], [1.126, -0.401, -2.336], [1.813, -0.223, -1.062], [2.002, 1.105, -0.655], [-0.353, 1.216, 2.887], [1.237, 1.381, 1.94], [0.719, -0.18, 2.801], [-1.567, -1.94, 1.735], [-2.717, -0.604, 1.726], [-2.399, -1.508, 0.241], [-2.007, 2.049, 0.307], [-1.714, 1.176, -1.196], [-0.456, 2.221, -0.529], [0.879, -1.851, 0.128], [1.453, -0.34, -3.286], [2.754, -0.774, -1.007], [2.812, 1.441, -1.046]],
 "forces": [[42.3, 32.6, -14.2], [1.8, 1.0, -0.9], [0.0, 0.2, 0.3], [-0.1, 0.2, -0.5], [-0.5, -0.1, 0.5], [0.4, 0.2, 0.0], [-0.1, 0.0, -0.1], [-0.7, -0.4, 0.4], [0.8, 0.2, 0.0], [0.3, 0.0, -0.3], [1.4, 1.6, 0.0], [-46.9, -36.8, 15.3], [1.7, 1.5, -0.4], [0.0, -0.2, 0.1], [-0.2, 0.0, 0.0], [0.2, 0.1, 0.0], [0.0, 0.0, 0.1], [0.0, -0.1, 0.2], [-0.1, -0.2, 0.1], [0.0, 0.2, -0.1], [0.2, 0.2, -0.5], [-0.2, 0.1, 0.0], [-0.2, -0.1, 0.0]]}

Bond to hydrogen, length, relaxed length, force on H away from its neighbour:
C1–H11 1.091 1.091 -0.1
C1–H12 1.199 1.090 -61.5
C1–H13 1.091 1.091 -0.8
C3–H14 1.091 1.091 0.2
C3–H15 1.091 1.091 0.1
C3–H16 1.091 1.091 -0.1
C4–H17 1.091 1.091 0.1
C4–H18 1.091 1.091 -0.1
C4–H19 1.089 1.089 -0.2
C5–H20 1.091 1.091 -0.2
N8–H21 1.007 1.007 0.5
C9–H22 1.092 1.092 -0.2
O10–H23 0.960 0.960 -0.2

FCOCOCBr:

Energy above the relaxed shape: 31.6 kcal/mol

{"atoms": ["F", "C", "O", "C", "O", "C", "Br", "H", "H", "H", "H", "H", "H"],
 "positions": [[-2.444, -1.366, 0.67], [-1.294, -0.826, 1.163], [-0.255, -1.113, 0.353], [-0.198, -0.365, -0.762], [0.127, 0.867, -0.751], [1.439, 1.1, -0.28], [2.773, 0.769, -1.687], [-1.081, -1.033, 2.228], [-1.499, 0.437, 1.278], [0.559, -0.936, -1.405], [-1.176, -0.435, -1.279], [1.759, 0.541, 0.557], [1.465, 2.229, -0.06]],
 "forces": [[0.6, -6.2, 9.9], [-23.2, 109.5, 39.2], [17.7, -19.1, 66.1], [-25.8, -132.5, -128.1], [53.2, 120.1, 45.9], [-13.7, 77.9, -24.3], [-4.2, -0.1, 4.6], [-6.1, -24.4, -19.1], [11.0, -74.2, -19.7], [-21.7, 9.9, 13.4], [8.4, 2.5, 3.3], [-1.2, -18.9, 17.5], [4.7, -44.6, -8.6]]}

Bond to hydrogen, length, relaxed length, force on H away from its neighbour:
C2–H8 1.106 1.085 -15.0
C2–H9 1.285 1.090 -76.5
C4–H10 1.146 1.089 -26.8
C4–H11 1.108 1.087 -9.1
C6–H12 1.056 1.085 23.5
C6–H13 1.151 1.081 -45.3

C[Si](C)(C)CSSCC(=O)O:

Energy above the relaxed shape: 29.6 kcal/mol

{"atoms": ["C", "Si", "C", "C", "C", "S", "S", "C", "C", "O", "O", "H", "H", "H", "H", "H", "H", "H", "H", "H", "H", "H", "H", "H", "H"],
 "positions": [[2.554, -1.427, -0.784], [1.718, -0.189, 0.279], [2.479, -0.258, 1.992], [1.913, 1.552, -0.421], [-0.206, -0.629, 0.433], [-0.954, 0.46, 1.538], [-2.954, -0.088, 1.511], [-3.657, 0.921, 0.137], [-3.271, 0.241, -1.209], [-2.228, 0.646, -1.897], [-4.093, -0.674, -1.7], [2.337, -2.481, -0.397], [3.592, -1.294, -0.953], [2.089, -1.419, -1.825], [2.424, -1.228, 2.479], [3.494, 0.048, 1.96], [2.017, 0.457, 2.624], [2.918, 1.852, -0.609], [1.402, 2.315, 0.229], [1.334, 1.612, -1.386], [-0.549, -0.573, -0.549], [-0.237, -1.712, 0.801], [-4.704, 0.844, 0.235], [-3.242, 1.908, 0.101], [-3.755, -1.059, -2.41]],
 "forces": [[-50.6, -46.2, -32.9], [-10.9, 14.1, 20.3], [-13.4, -11.3, -12.3], [-54.0, 4.7, -4.4], [65.8, -50.6, 22.5], [-28.5, 15.0, 15.4], [6.3, 12.1, -2.2], [35.9, -49.1, -37.2], [101.6, 70.5, -61.7], [-101.8, -47.1, 72.9], [-61.6, 55.7, 132.5], [12.1, 30.9, -9.5], [24.5, 3.4, 4.5], [10.3, 0.9, 26.6], [-1.2, -2.3, -1.7], [27.3, 2.5, -4.8], [-16.1, 14.5, 16.3], [18.2, 3.7, -1.3], [14.5, -16.4, -9.4], [14.6, -2.5, 16.7], [-21.9, 3.9, -37.3], [-1.4, 31.6, -11.0], [-28.9, 6.1, 7.0], [-0.2, 10.2, 6.0], [59.3, -54.4, -114.9]]}

Bond to hydrogen, length, relaxed length, force on H away from its neighbour:
C1–H12 1.144 1.091 -34.0
C1–H13 1.060 1.091 23.7
C1–H14 1.140 1.091 -28.5
C3–H15 1.087 1.090 1.4
C3–H16 1.061 1.091 27.0
C3–H17 1.060 1.091 26.5
C4–H18 1.066 1.090 18.4
C4–H19 1.125 1.091 -23.1
C4–H20 1.127 1.090 -21.9
C5–H21 1.042 1.090 42.6
C5–H22 1.144 1.091 -33.4
C8–H23 1.054 1.089 28.9
C8–H24 1.071 1.086 9.1
O11–H25 0.876 0.966 140.0